Distorted molecules, computed positions (Å) and forces (eV/Å, ±0.009). Atoms in the order of the SMILES, hydrogens last

CNC(=O)[C@@H](N)CN:

Energy above the relaxed shape: 6.85 eV

{"atoms": ["C", "N", "C", "O", "C", "N", "C", "N", "H", "H", "H", "H", "H", "H", "H", "H", "H", "H", "H"],
 "positions": [[-1.85, -0.75, 2.06], [-0.59, -0.36, 1.64], [-0.59, 0.34, 0.13], [-1.81, 0.65, -0.35], [0.63, 0.82, -0.2], [1.88, -0.01, 0.35], [0.65, 0.81, -1.53], [0.48, -0.57, -2.24], [-2.6, -0.13, 1.91], [-2.18, -1.86, 1.71], [-1.6, -0.89, 3.17], [0.26, -0.61, 1.77], [0.88, 1.77, 0.37], [1.8, -0.8, -0.1], [2.61, 0.37, 0.43], [-0.04, 1.6, -1.89], [1.72, 1.04, -1.83], [0.86, -0.59, -3.16], [-0.39, -0.79, -2.17]],
 "forces": [[2.57, -6.6, 3.3], [-5.31, 5.79, -8.48], [-11.53, -2.09, 7.11], [6.85, -1.82, 1.75], [7.14, 0.45, 6.81], [-15.36, -1.86, 1.53], [3.16, 0.98, -10.72], [5.75, 3.34, 2.81], [-2.57, 2.76, -0.75], [0.62, 2.29, 0.42], [-1.35, 0.1, -0.89], [5.92, -2.69, 1.8], [-0.99, -0.49, -1.35], [0.48, -5.02, -2.8], [12.16, 6.75, 0.84], [0.3, -0.66, -0.45], [-1.38, 0.36, -0.13], [0.06, 0.32, -0.67], [-6.51, -1.92, -0.13]]}

Bond to hydrogen, length, relaxed length, force on H away from its neighbour:
C1–H9 0.98 1.09 3.81
C1–H10 1.21 1.09 -2.39
C1–H11 1.15 1.09 -1.17
N2–H12 0.90 1.01 6.63
C5–H13 1.14 1.09 -1.31
N6–H14 0.91 1.02 5.68
N6–H15 0.83 1.01 13.92
C7–H16 1.11 1.09 -0.51
C7–H17 1.13 1.09 -1.19
N8–H18 1.00 1.01 0.64
N8–H19 0.90 1.02 6.75

N[C@@H]1C=CCC[C@H]1N:

Energy above the relaxed shape: 0.27 eV

{"atoms": ["N", "C", "C", "C", "C", "C", "C", "N", "H", "H", "H", "H", "H", "H", "H", "H", "H", "H", "H", "H"],
 "positions": [[-1.02, 0.72, 2.07], [-0.04, 0.36, 1.04], [0.21, 1.67, 0.27], [0.45, 1.66, -1.08], [0.51, 0.4, -1.9], [0.61, -0.83, -0.98], [-0.34, -0.79, 0.17], [-0.4, -2.0, 0.98], [-1.88, 1.04, 1.62], [-1.32, -0.18, 2.53], [0.89, 0.14, 1.63], [0.21, 2.56, 0.84], [0.58, 2.59, -1.56], [-0.36, 0.29, -2.51], [1.35, 0.44, -2.57], [0.52, -1.75, -1.56], [1.65, -0.88, -0.56], [-1.34, -0.62, -0.25], [0.54, -2.22, 1.32], [-0.73, -2.78, 0.48]],
 "forces": [[-0.97, -1.48, 0.33], [1.21, 2.38, 1.49], [0.38, -2.15, -1.86], [-0.61, -0.89, 1.83], [0.06, -0.06, 1.14], [1.89, -0.17, -0.67], [-1.41, -0.79, -0.67], [0.8, 1.08, 0.92], [0.26, 0.04, 0.03], [0.44, 1.01, -0.41], [-0.47, 0.02, -0.54], [-0.07, 0.72, 0.41], [0.22, 1.04, -0.66], [-0.59, 0.12, -0.35], [0.38, -0.05, -0.2], [-0.3, 0.07, 0.06], [-0.51, 0.15, -0.19], [-0.06, -0.12, 0.15], [-0.32, -0.06, -0.09], [-0.35, -0.86, -0.73]]}

Bond to hydrogen, length, relaxed length, force on H away from its neighbour:
N1–H9 1.02 1.01 -0.22
N1–H10 1.05 1.01 -1.17
C2–H11 1.12 1.10 -0.68
C3–H12 1.06 1.08 0.83
C4–H13 1.05 1.08 1.24
C5–H14 1.07 1.09 0.67
C5–H15 1.08 1.08 0.42
C6–H16 1.09 1.09 -0.07
C6–H17 1.12 1.09 -0.55
C7–H18 1.10 1.10 -0.02
N8–H19 1.02 1.01 -0.31
N8–H20 0.98 1.00 1.17